Geometry, computed (gas phase, Å, at the energy minimum)

16
C4H9FO2
C -1.382 0.835 1.055
H -1.516 1.746 1.635
F 1.678 -1.286 -2.110
H 0.218 1.785 -0.012
C 0.184 -0.255 -0.611
H 1.833 0.670 -1.653
O -1.611 -0.235 1.947
H 0.742 0.660 1.247
H -1.343 -1.039 1.490
C 1.586 -0.270 -1.162
C 0.014 0.815 0.448
O -0.114 -1.519 -0.026
H -0.513 -0.065 -1.436
H 2.306 -0.490 -0.375
H 0.045 -2.194 -0.690
H -2.129 0.842 0.252
SMILES: OCC[C@H](O)CF

38
C17H14N4O3
C -1.110 -3.098 -4.080
H 1.351 4.817 4.139
H 1.331 -0.581 -2.609
N 2.301 5.139 1.704
H -1.893 -3.345 -2.069
C -0.152 -2.404 -4.834
H -0.141 -0.762 4.298
C -2.843 -4.692 -4.011
N 0.062 -0.451 -0.288
C -1.195 -2.846 -2.723
H 0.304 0.200 -1.015
C 0.625 1.976 2.423
H -0.364 -1.771 2.041
C 0.385 1.181 3.574
C 0.031 -0.178 3.406
C 0.811 2.914 5.003
H -3.565 -4.015 -3.554
H -3.348 -5.342 -4.717
H 2.958 4.997 2.447
C 1.008 3.331 2.639
O 0.647 4.238 0.457
H 0.649 2.001 0.269
C -0.325 -1.901 -2.175
C -0.088 -0.738 2.163
H 0.866 3.279 6.021
H -2.364 -5.292 -3.236
C 0.146 0.062 1.016
C 1.096 3.788 3.932
C -0.424 -1.660 -0.700
N 0.475 1.656 4.848
N 0.689 -1.523 -4.314
C 0.601 -1.278 -3.000
C 0.495 1.388 1.146
H 2.567 5.720 0.929
H -0.084 -2.596 -5.897
O -1.880 -3.973 -4.765
O -0.911 -2.495 0.041
C 1.289 4.253 1.491
SMILES: COc1cncc(C(=O)Nc2ccc3nccc(C(N)=O)c3c2)c1

5
C2HNS
H 1.407 -0.348 -0.045
N -1.679 -1.142 -0.324
S 0.497 1.791 0.448
C 0.490 0.221 0.068
C -0.715 -0.522 -0.146
SMILES: N#CC=S

32
C8H18N4OSi
H -1.546 -0.527 2.046
H -1.520 0.900 -1.432
H 0.922 -3.143 0.987
N 0.680 -1.238 -1.455
H 1.749 0.751 -3.581
H 0.510 -2.038 2.306
C 0.370 0.886 0.569
C 0.384 -2.228 1.239
C -1.145 1.138 0.697
C 0.950 -0.620 -2.613
C -1.672 0.554 2.006
H -1.041 3.100 -0.226
N -0.236 -2.302 -3.073
H 3.234 -0.465 1.355
H -0.836 3.119 1.529
Si 1.063 -0.817 0.253
C -1.380 2.649 0.708
H -1.834 -0.561 -0.492
H -2.736 0.768 2.115
H 3.304 0.020 -0.339
H -2.440 2.874 0.829
H -1.153 0.990 2.861
N 0.411 -1.238 -3.629
H 3.362 -1.692 0.093
C -1.905 0.528 -0.480
H -0.671 -2.400 1.036
O 1.684 0.494 -2.655
H -2.962 0.790 -0.422
N -0.093 -2.320 -1.799
H 0.766 1.500 -0.250
C 2.914 -0.731 0.347
H 0.868 1.260 1.472
SMILES: CC(C)(C)C[Si](C)(C)n1nnnc1O

22
C6H12O2S2
H -1.512 -0.459 0.295
S 1.112 1.292 -1.463
H 0.686 -2.232 1.260
C 0.255 -1.915 0.311
H 1.456 -2.103 -1.603
C 1.239 -1.433 -0.778
C -0.810 -0.196 2.899
H -1.859 -0.075 2.635
C 0.277 -0.264 -1.073
H -0.422 -2.688 -0.046
H 2.175 -1.076 -0.350
C -0.357 2.255 -1.817
O 1.778 1.016 -2.761
H -0.387 -0.478 -1.911
O -0.394 1.890 1.355
C -0.424 -0.525 0.283
H -0.549 -1.245 3.019
H -0.588 0.349 3.812
S 0.185 0.545 1.601
H -0.918 1.752 -2.603
H -0.929 2.366 -0.898
H -0.013 3.225 -2.168
SMILES: C[S@](=O)[C@H]1CC[C@H]1[S@](C)=O